**Conformers, calculated (gas phase, atoms numbered as in the SMILES, hydrogens last, machine-learned potential, ±0.4 kJ/mol)**

CC(C)(C)CC(=O)[C@H](O)C(=O)O:

conformer	shape	energy above the lowest (kJ/mol)
1	C1-C2-C5-C6 66°; C2-C5-C6-O7 -78°; C5-C6-C8-O9 -175°; C6-C8-O9-H25 -1°; C6-C8-C10-O11 -67°; hydrogen bond O9-H···O7 1.90 Å; hydrogen bond O12-H···O9 1.90 Å	0.00
2	C1-C2-C5-C6 -70°; C2-C5-C6-O7 56°; C5-C6-C8-O9 -178°; C6-C8-O9-H25 2°; C6-C8-C10-O11 -70°; hydrogen bond O9-H···O7 1.90 Å; hydrogen bond O12-H···O9 1.91 Å	0.35
3	C1-C2-C5-C6 -66°; C2-C5-C6-O7 16°; C5-C6-C8-O9 -171°; C6-C8-O9-H25 -3°; C6-C8-C10-O11 -65°; hydrogen bond O9-H···O7 1.91 Å; hydrogen bond O12-H···O9 1.89 Å	0.92
4	C1-C2-C5-C6 174°; C2-C5-C6-O7 82°; C5-C6-C8-O9 -6°; C6-C8-O9-H25 -134°; C6-C8-C10-O11 136°; hydrogen bond O9-H···O11 1.99 Å; hydrogen bond O12-H···O7 1.80 Å	5.43

CC(C)[C@H](O)C(=O)CC#N:

conformer	shape	energy above the lowest (kJ/mol)
1	C1-C2-C4-O5 -59°; C2-C4-O5-H19 -127°; C2-C4-C6-O7 124°; C4-C6-C8-C9 -165°; hydrogen bond O5-H···O7 2.01 Å	0.00
2	C1-C2-C4-O5 -65°; C2-C4-O5-H19 159°; C2-C4-C6-O7 -59°; C4-C6-C8-C9 64°	2.47
3	C1-C2-C4-O5 -161°; C2-C4-O5-H19 -116°; C2-C4-C6-O7 110°; C4-C6-C8-C9 -38°; hydrogen bond O5-H···O7 2.00 Å	3.84
4	C1-C2-C4-O5 -58°; C2-C4-O5-H19 -34°; C2-C4-C6-O7 -84°; C4-C6-C8-C9 -44°	4.64
5	C1-C2-C4-O5 -169°; C2-C4-O5-H19 166°; C2-C4-C6-O7 -73°; C4-C6-C8-C9 71°	6.08

CC(C)[C@H](O)C(=O)CC(C)(C)C:

conformer	shape	energy above the lowest (kJ/mol)
1	C1-C2-C4-O5 -60°; C2-C4-O5-H21 -125°; C2-C4-C6-O7 123°; C4-C6-C8-C9 -159°; C6-C8-C9-C10 55°; hydrogen bond O5-H···O7 1.96 Å	0.00
2	C1-C2-C4-O5 65°; C2-C4-O5-H21 -128°; C2-C4-C6-O7 127°; C4-C6-C8-C9 -76°; C6-C8-C9-C10 -43°; hydrogen bond O5-H···O7 1.94 Å	5.30
3	C1-C2-C4-O5 -59°; C2-C4-O5-H21 -93°; C2-C4-C6-O7 90°; C4-C6-C8-C9 -100°; C6-C8-C9-C10 175°; hydrogen bond O5-H···O7 2.08 Å	6.72
4	C1-C2-C4-O5 65°; C2-C4-O5-H21 -105°; C2-C4-C6-O7 100°; C4-C6-C8-C9 -104°; C6-C8-C9-C10 173°; hydrogen bond O5-H···O7 2.02 Å	7.55

CC(C)[C@H](O)C(=O)CC(F)(F)F:

conformer	shape	energy above the lowest (kJ/mol)
1	C1-C2-C4-O5 63°; C2-C4-O5-H21 -122°; C2-C4-C6-O7 120°; C4-C6-C8-C9 -57°; C6-C8-C9-F10 -170°; hydrogen bond O5-H···O7 1.99 Å	0.00
2	C1-C2-C4-O5 63°; C2-C4-O5-H21 -122°; C2-C4-C6-O7 118°; C4-C6-C8-C9 -120°; C6-C8-C9-F10 55°; hydrogen bond O5-H···O7 2.01 Å	3.94
3	C1-C2-C4-O5 -64°; C2-C4-O5-H21 165°; C2-C4-C6-O7 -65°; C4-C6-C8-C9 92°; C6-C8-C9-F10 -175°	9.59
4	C1-C2-C4-O5 59°; C2-C4-O5-H21 -96°; C2-C4-C6-O7 96°; C4-C6-C8-C9 47°; C6-C8-C9-F10 178°; hydrogen bond O5-H···O7 2.09 Å	10.14
5	C1-C2-C4-O5 -155°; C2-C4-O5-H21 -123°; C2-C4-C6-O7 115°; C4-C6-C8-C9 -67°; C6-C8-C9-F10 -172°; hydrogen bond O5-H···O7 1.96 Å	10.84

CC(C)[C@H](O)C(=O)CF:

conformer	shape	energy above the lowest (kJ/mol)
1	C1-C2-C4-O5 61°; C2-C4-O5-H18 -114°; C2-C4-C6-O7 114°; C4-C6-C8-F9 -19°; hydrogen bond O5-H···O7 2.02 Å	0.00
2	C1-C2-C4-O5 64°; C2-C4-O5-H18 -125°; C2-C4-C6-O7 123°; C4-C6-C8-F9 -173°; hydrogen bond O5-H···O7 1.99 Å	7.30
3	C1-C2-C4-O5 -165°; C2-C4-O5-H18 -108°; C2-C4-C6-O7 104°; C4-C6-C8-F9 -23°; hydrogen bond O5-H···O7 2.02 Å	8.51
4	C1-C2-C4-O5 175°; C2-C4-O5-H18 -91°; C2-C4-C6-O7 91°; C4-C6-C8-F9 -6°; hydrogen bond O5-H···O7 2.12 Å	8.73